Enthalpies of isomers, calculated (isolated molecules, 298.15 K)

C7H10F2O2 (±0.9 kJ/mol):

| isomer | relative enthalpy (kJ/mol) |
| --- | --- |
| C=C(CO/C=C/CO)C(F)F | 0 |
| C=C(CO/C=C\CO)C(F)F | 3 |

C13H13NO (±1 kJ/mol):

| isomer | relative enthalpy (kJ/mol) |
| --- | --- |
| C/N=C(/Cc1ccccc1)c1ccco1 | 0 |
| C/N=C(\Cc1ccccc1)c1ccco1 | 1 |

C6H12N4O6S (±1.1 kJ/mol):

| isomer | relative enthalpy (kJ/mol) |
| --- | --- |
| NC(=O)[C@@H]1[C@H](C(=O)O)OCN[C@]1(N)S(N)(=O)=O | 0 |
| NC(=O)[C@@H]1[C@@H](C(=O)O)OCN[C@]1(N)S(N)(=O)=O | 2 |
| NC(=O)[C@@H]1[C@@H](C(=O)O)OCN[C@@]1(N)S(N)(=O)=O | 4 |
| NC(=O)[C@@H]1[C@H](C(=O)O)OCN[C@@]1(N)S(N)(=O)=O | 20 |

C11H19FN3O4PS (±1.3 kJ/mol):

| isomer | relative enthalpy (kJ/mol) |
| --- | --- |
| CN[C@@]1([N+](=O)[O-])[C@H](C#N)CC[C@@]1(F)C[P@@](C)CS(C)(=O)=O | 0 |
| CN[C@@]1([N+](=O)[O-])[C@@H](C#N)CC[C@@]1(F)C[P@](C)CS(C)(=O)=O | 3 |
| CN[C@@]1([N+](=O)[O-])[C@@H](C#N)CC[C@]1(F)C[P@@](C)CS(C)(=O)=O | 5 |
| CN[C@@]1([N+](=O)[O-])[C@H](C#N)CC[C@@]1(F)C[P@](C)CS(C)(=O)=O | 6 |

C15H14F3N3O2S (±4 kJ/mol):

| isomer | relative enthalpy (kJ/mol) |
| --- | --- |
| CC(=O)CCc1cc(SCC(=O)c2nc[nH]n2)ccc1C(F)(F)F | 0 |
| FC(F)(F)O[C@@H]1CCCC[C@H]2S[C@@]12Oc1ccc2ccnnc2n1 | 116 |

C3H2BrF3O2 (±0.8 kJ/mol):

| isomer | relative enthalpy (kJ/mol) |
| --- | --- |
| FC(F)(F)O[C@@H]1O[C@H]1Br | 0 |
| FC(F)(F)O[C@@H]1O[C@@H]1Br | 5 |

C10H15PS (±0.9 kJ/mol):

| isomer | relative enthalpy (kJ/mol) |
| --- | --- |
| CP(C)[C@@H]1CC[C@H]1c1cccs1 | 0 |
| CP(C)[C@@H]1CC[C@@H]1c1cccs1 | 2 |

C13H11ClO2 (±1.1 kJ/mol):

| isomer | relative enthalpy (kJ/mol) |
| --- | --- |
| C#CCCC(=O)/C=C(\O)c1ccc(Cl)cc1 | 0 |
| C#CCCC(=O)/C=C(/O)c1ccc(Cl)cc1 | 55 |